**Heats of reaction (computed, isolated molecules, 298.15 K, ±1.2 kcal/mol)**

reaction	type	reaction enthalpy (kcal/mol)	ΔG (kcal/mol)
CC(=O)C1Sc2onc(N(O)C=NO)c2C1(C(F)(F)F)C(F)(F)F + hydrogen, [H][H] = CC(O)C1Sc2onc(N(O)C=NO)c2C1(C(F)(F)F)C(F)(F)F	hydrogenation of the C=O bond	-15.4	-6.6
CC(=O)C1Sc2onc(N(O)C=NO)c2C1(C(F)(F)F)C(F)(F)F + methylamine, CN = CN=C(C)C1Sc2onc(N(O)C=NO)c2C1(C(F)(F)F)C(F)(F)F + water, O	imine formation with methylamine	-3.0	-2.2